Deprotonation enthalpies, calculated (gas phase, 298.15 K, ±0.02 eV):

CC1(CC#N)OCCO1:

{"ion_formed": "CC1([CH-]C#N)OCCO1", "atom": "C", "deprotonation_enthalpy_ev": 15.875}

CN(C)c1cc2cccc(C3CC3)c2[nH]1:

{"ion_formed": "CN(C)c1cc2cccc(C3CC3)c2[n-]1", "atom": "N", "deprotonation_enthalpy_ev": 14.968}

C#CC1CCCCO1:

{"ion_formed": "[C-]#CC1CCCCO1", "atom": "C", "deprotonation_enthalpy_ev": 16.208}

CNCCN:

{"ion_formed": "C[N-]CCN", "atom": "N", "deprotonation_enthalpy_ev": 16.771}
{"ion_formed": "CNCC[NH-]", "atom": "N", "deprotonation_enthalpy_ev": 16.976}